Calculated enthalpies of isomers (isolated molecules, 298.15 K)

C7H7NO2S (±0.2 kcal/mol):

{"isomer": "C#C[C@@H]1C(=O)NC(=O)[C@H]1SC", "enthalpy_above_the_lowest_of_these_kcal_per_mol": 0.0}
{"isomer": "C#C[C@@H]1C(=O)NC(=O)[C@@H]1SC", "enthalpy_above_the_lowest_of_these_kcal_per_mol": 1.2}

C4H7O6P (±0.2 kcal/mol):

{"isomer": "COC(=O)/C=C\\OP(=O)(O)O", "enthalpy_above_the_lowest_of_these_kcal_per_mol": 0.0}
{"isomer": "COC(=O)/C=C/OP(=O)(O)O", "enthalpy_above_the_lowest_of_these_kcal_per_mol": 2.6}

C6H13NO4S (±0.5 kcal/mol):

{"isomer": "CS(=O)(=O)CCCCC[N+](=O)[O-]", "enthalpy_above_the_lowest_of_these_kcal_per_mol": 73.1}
{"isomer": "CC(=O)NC[C@@H](O)CS(C)(=O)=O", "enthalpy_above_the_lowest_of_these_kcal_per_mol": 0.3}
{"isomer": "COC/C(=N\\CS(C)(=O)=O)OC", "enthalpy_above_the_lowest_of_these_kcal_per_mol": 45.2}
{"isomer": "CC(=O)NCCCOS(C)(=O)=O", "enthalpy_above_the_lowest_of_these_kcal_per_mol": 0.0}

C15H19F5N2O2 (±0.3 kcal/mol):

{"isomer": "FC(F)[C@@H]1CC[C@@H](C(F)(F)F)[C@H]2C[C@@H](OCc3ccc[nH]3)O[C@@H]2N1", "enthalpy_above_the_lowest_of_these_kcal_per_mol": 4.0}
{"isomer": "FC(F)[C@@H]1CC[C@@H](C(F)(F)F)[C@@H]2C[C@@H](OCc3ccc[nH]3)O[C@@H]2N1", "enthalpy_above_the_lowest_of_these_kcal_per_mol": 0.5}
{"isomer": "FC(F)[C@@H]1CC[C@@H](C(F)(F)F)[C@@H]2C[C@@H](OCc3ccc[nH]3)O[C@H]2N1", "enthalpy_above_the_lowest_of_these_kcal_per_mol": 1.0}
{"isomer": "FC(F)[C@@H]1CC[C@@H](C(F)(F)F)[C@@H]2C[C@H](OCc3ccc[nH]3)O[C@@H]2N1", "enthalpy_above_the_lowest_of_these_kcal_per_mol": 0.0}

C13H16O (±0.2 kcal/mol):

{"isomer": "C=CC[C@@H](O)/C=C\\c1ccc(C)cc1", "enthalpy_above_the_lowest_of_these_kcal_per_mol": 1.7}
{"isomer": "C=CC[C@@H](O)/C=C/c1ccc(C)cc1", "enthalpy_above_the_lowest_of_these_kcal_per_mol": 0.0}

C11H15NO (±0.2 kcal/mol):

{"isomer": "CC/C(CCc1ccccc1)=N/O", "enthalpy_above_the_lowest_of_these_kcal_per_mol": 0.0}
{"isomer": "CC/C(CCc1ccccc1)=N\\O", "enthalpy_above_the_lowest_of_these_kcal_per_mol": 1.4}

C9H12O5 (±0.2 kcal/mol):

{"isomer": "CC(=O)C/C(O)=C/C(=O)COC(C)=O", "enthalpy_above_the_lowest_of_these_kcal_per_mol": 0.0}
{"isomer": "CC(=O)C/C(O)=C\\C(=O)COC(C)=O", "enthalpy_above_the_lowest_of_these_kcal_per_mol": 4.7}

C6H12N2O (±0.19 kcal/mol):

{"isomer": "N[C@@H]1CCC[C@@H](C=O)N1", "enthalpy_above_the_lowest_of_these_kcal_per_mol": 0.0}
{"isomer": "N[C@@H]1CCC[C@H](C=O)N1", "enthalpy_above_the_lowest_of_these_kcal_per_mol": 0.5}